## Calculated geometry (isolated molecules, Å, at the energy minimum)

24
C9H13OP
H -2.937 -3.187 0.022
C -2.347 -2.337 -0.290
C -0.559 2.344 0.951
H 1.716 -0.610 1.490
H 3.866 1.162 0.569
C -2.146 -2.083 -1.641
H -1.229 -0.784 -3.083
H -0.116 2.466 -0.034
H -1.954 -1.683 1.717
H -1.623 2.565 0.906
H 2.000 1.026 2.103
P -0.336 0.651 1.625
C -1.791 -1.491 0.665
H 3.500 0.970 -1.161
H 3.481 -0.446 -0.085
C -1.387 -0.984 -2.032
C 1.474 0.449 1.331
C -1.024 -0.386 0.285
C 3.256 0.622 -0.162
H -0.092 3.051 1.637
H -2.578 -2.736 -2.386
C -0.830 -0.141 -1.079
H -0.228 0.698 -1.393
O 1.882 0.864 0.046
SMILES: COC[P@@](C)c1ccccc1